Conformers (computed, isolated molecules, atoms numbered as in the SMILES, hydrogens last, from a machine-learned potential, ±0.4 kJ/mol):

C#CCS[C@@]1(C(=O)Cc2cccc(C(C)C)c2Cl)C[C@H]1S(C)(=O)=O:

conformer  shape                                                                                        relative energy (kJ/mol)
1          C2-C3-S4-C5 59°; C3-S4-C5-C6 -122°; S4-C5-C6-O7 -150°; C5-C6-C8-C9 161°; C6-C8-C9-C10 107°   0.00
2          C2-C3-S4-C5 166°; C3-S4-C5-C6 -125°; S4-C5-C6-O7 -137°; C5-C6-C8-C9 42°; C6-C8-C9-C10 -117°  0.36
3          C2-C3-S4-C5 169°; C3-S4-C5-C6 -122°; S4-C5-C6-O7 -153°; C5-C6-C8-C9 159°; C6-C8-C9-C10 108°  10.76
4          C2-C3-S4-C5 -70°; C3-S4-C5-C6 -77°; S4-C5-C6-O7 172°; C5-C6-C8-C9 172°; C6-C8-C9-C10 105°    14.05
5          C2-C3-S4-C5 169°; C3-S4-C5-C6 -89°; S4-C5-C6-O7 -172°; C5-C6-C8-C9 159°; C6-C8-C9-C10 110°   15.62

c1sc2c(c1Cn1cnnn1)SCCCN2:

conformer  shape                               relative energy (kJ/mol)
1          C4-C5-C6-N7 80°; C5-C6-N7-C8 -92°   0.00
2          C4-C5-C6-N7 85°; C5-C6-N7-C8 -89°   2.25
3          C4-C5-C6-N7 -73°; C5-C6-N7-C8 -7°   3.17
4          C4-C5-C6-N7 169°; C5-C6-N7-C8 -89°  4.60

N#C[C@@H]1CCC=C[C@H]1C1CC1:

conformer  shape               relative energy (kJ/mol)
1          C7-C8-C9-C10 -152°  0.00
2          C7-C8-C9-C10 -153°  2.76
3          C7-C8-C9-C10 -35°   6.23
4          C7-C8-C9-C10 69°    11.26
5          C7-C8-C9-C10 48°    20.93

CC[C@@H]1CCC[C@](C=O)(CNC)C1:

conformer  shape                                                                                                                                     relative energy (kJ/mol)
1          C1-C2-C3-C4 -63°; C6-C7-C8-O9 4°; C6-C7-C10-N11 66°; C7-C10-N11-C12 179°; C2 on C3 equatorial; C8 on C7 axial; C10 on C7 equatorial       0.00
2          C1-C2-C3-C4 -64°; C6-C7-C8-O9 138°; C6-C7-C10-N11 -58°; C7-C10-N11-C12 176°; C2 on C3 equatorial; C8 on C7 axial; C10 on C7 equatorial    4.46
3          C1-C2-C3-C4 -174°; C6-C7-C8-O9 139°; C6-C7-C10-N11 -58°; C7-C10-N11-C12 -174°; C2 on C3 equatorial; C8 on C7 axial; C10 on C7 equatorial  5.91
4          C1-C2-C3-C4 -174°; C6-C7-C8-O9 0°; C6-C7-C10-N11 49°; C7-C10-N11-C12 66°; C2 on C3 equatorial; C8 on C7 axial; C10 on C7 equatorial       7.23
5          C1-C2-C3-C4 -64°; C6-C7-C8-O9 -14°; C6-C7-C10-N11 -67°; C7-C10-N11-C12 -110°; C2 on C3 equatorial; C8 on C7 axial; C10 on C7 equatorial   9.46